**Calculated isomers (isolated molecules, 298.15 K)**

**C17H28F2N2O2 (±1 kcal/mol)**

isomer: enthalpy above the lowest of these (kcal/mol)
C[C@@H]1CN[C@@H](CNC2(C(=O)O[C@@H]3C[C@@H]3C(F)F)CCCCC2)C1: 0.0
NC(F)(F)[C@@H]1COC[C@@H](OC[C@]23CCC[C@H]4CC[C@]42CCN3)C1: 10.1
CCO[C@@]1(C)CC[C@H]2[C@@H](N[C@@H]3CCC[C@@H](/C=N\O)[C@@H]3C(F)F)[C@H]21: 43.5

**C12H13NO2 (±0.2 kcal/mol)**

C=CC[C@@H]1NC(=O)[C@@H]1Oc1ccccc1: 0.0
C=CC[C@@H]1NC(=O)[C@H]1Oc1ccccc1: 0.1

**C12H13NO (±0.2 kcal/mol)**

C=C[C@@H]1C(=O)N[C@H]1c1ccc(C)cc1: 0.0
C=C[C@@H]1C(=O)N[C@@H]1c1ccc(C)cc1: 0.3

**C7H7F3O2 (±0.2 kcal/mol)**

O[C@H]1C=C[C@@H](OC(F)(F)F)C=C1: 0.0
O[C@H]1C=C[C@H](OC(F)(F)F)C=C1: 0.3

**C13H15BrClN5O3 (±0.3 kcal/mol)**

C=CN1C[C@@H](Br)CC[C@@](Cl)(C(=O)n2cnnc2)[C@]1(O)OCC#N: 0.0
C=CN1C[C@@H](Br)CC[C@@](Cl)(C(=O)n2cnnc2)[C@@]1(O)OCC#N: 1.0
C=CN1C[C@@H](Br)CC[C@](Cl)(C(=O)n2cnnc2)[C@@]1(O)OCC#N: 1.1
C=CN1C[C@@H](Br)CC[C@](Cl)(C(=O)n2cnnc2)[C@]1(O)OCC#N: 1.1

**C5H9NO (±0.3 kcal/mol)**

CC(=O)NC1CC1: 0.0
C=C[C@@H](C)OC=N: 11.7
C=CC(=N)COC: 23.2
NC#CCCCO: 34.8
NCCC=C=CO: 34.8
CN(C)C=C=CO: 40.6

**C17H23N3O2S (±1 kcal/mol)**

CO[C@@]1(C(C)(C)C)Cc2cnsc2N[C@]1(C)Oc1ccncc1: 0.0
C#C[C@@H]1c2ncsc2C[C@@H]1NC(=O)[C@H]1CCCNC[C@@H]1OCC: 22.7

**C9H15NO3 (±0.6 kcal/mol)**

CC(=O)O[C@@H](CC(N)=O)C1CCC1: 0.0
C=CC[C@@H](CNC(C)=O)OC(C)=O: 0.2